Conformers (computed, isolated molecules, atoms numbered as in the SMILES, hydrogens last, ±0.1 kcal/mol)

C=CC(=O)CCC(=O)CC:

conformer,shape,relative energy (kcal/mol)
1,C1-C2-C3-O4 -179°; C2-C3-C5-C6 -179°; C3-C5-C6-C7 66°; C5-C6-C7-O8 32°; C6-C7-C9-C10 -175°,0.00
2,C1-C2-C3-O4 0°; C2-C3-C5-C6 -179°; C3-C5-C6-C7 66°; C5-C6-C7-O8 33°; C6-C7-C9-C10 -175°,0.34
3,C1-C2-C3-O4 -180°; C2-C3-C5-C6 173°; C3-C5-C6-C7 -69°; C5-C6-C7-O8 -20°; C6-C7-C9-C10 -87°,0.94
4,C1-C2-C3-O4 -180°; C2-C3-C5-C6 -180°; C3-C5-C6-C7 180°; C5-C6-C7-O8 0°; C6-C7-C9-C10 180°,1.10
5,C1-C2-C3-O4 -1°; C2-C3-C5-C6 -180°; C3-C5-C6-C7 180°; C5-C6-C7-O8 0°; C6-C7-C9-C10 -179°,1.51

C=CC(=O)CCC(=O)CCO:

conformer,shape,relative energy (kcal/mol)
1,C1-C2-C3-O4 1°; C2-C3-C5-C6 178°; C3-C5-C6-C7 64°; C5-C6-C7-O8 38°; C6-C7-C9-C10 -178°; hydrogen bond O11-H···O8 2.19 Å,0.00
2,C1-C2-C3-O4 -1°; C2-C3-C5-C6 -179°; C3-C5-C6-C7 65°; C5-C6-C7-O8 31°; C6-C7-C9-C10 -179°; hydrogen bond O11-H···O8 2.16 Å,0.03
3,C1-C2-C3-O4 -3°; C2-C3-C5-C6 -178°; C3-C5-C6-C7 65°; C5-C6-C7-O8 29°; C6-C7-C9-C10 -168°; hydrogen bond O11-H···O8 2.14 Å,0.39
4,C1-C2-C3-O4 -180°; C2-C3-C5-C6 -179°; C3-C5-C6-C7 178°; C5-C6-C7-O8 -2°; C6-C7-C9-C10 172°; hydrogen bond O11-H···O8 2.13 Å,1.01
5,C1-C2-C3-O4 0°; C2-C3-C5-C6 -180°; C3-C5-C6-C7 179°; C5-C6-C7-O8 -2°; C6-C7-C9-C10 173°; hydrogen bond O11-H···O8 2.16 Å,1.40

C=CC(=O)CCC(=O)CF:

conformer,shape,relative energy (kcal/mol)
1,C1-C2-C3-O4 -179°; C2-C3-C5-C6 -179°; C3-C5-C6-C7 -65°; C5-C6-C7-O8 -29°; C6-C7-C9-F10 20°,0.00
2,C1-C2-C3-O4 -1°; C2-C3-C5-C6 176°; C3-C5-C6-C7 -67°; C5-C6-C7-O8 -19°; C6-C7-C9-F10 13°,0.32
3,C1-C2-C3-O4 -178°; C2-C3-C5-C6 180°; C3-C5-C6-C7 66°; C5-C6-C7-O8 40°; C6-C7-C9-F10 -174°,1.15
4,C1-C2-C3-O4 0°; C2-C3-C5-C6 -178°; C3-C5-C6-C7 -172°; C5-C6-C7-O8 2°; C6-C7-C9-F10 8°,1.56

C=CC(=O)CCC(=O)Cc1ccccc1:

conformer,shape,relative energy (kcal/mol)
1,C1-C2-C3-O4 1°; C2-C3-C5-C6 176°; C3-C5-C6-C7 -66°; C5-C6-C7-O8 -27°; C6-C7-C9-C10 58°,0.00
2,C1-C2-C3-O4 179°; C2-C3-C5-C6 -171°; C3-C5-C6-C7 68°; C5-C6-C7-O8 11°; C6-C7-C9-C10 52°,0.19
3,C1-C2-C3-O4 -178°; C2-C3-C5-C6 -179°; C3-C5-C6-C7 65°; C5-C6-C7-O8 34°; C6-C7-C9-C10 -172°,0.34

C=CC(=O)CCC(=O)SC:

conformer,shape,relative energy (kcal/mol)
1,C1-C2-C3-O4 -179°; C2-C3-C5-C6 -177°; C3-C5-C6-C7 68°; C5-C6-C7-O8 25°; C6-C7-S9-C10 -177°,0.00
2,C1-C2-C3-O4 179°; C2-C3-C5-C6 -178°; C3-C5-C6-C7 -174°; C5-C6-C7-O8 33°; C6-C7-S9-C10 -176°,0.60
3,C1-C2-C3-O4 -180°; C2-C3-C5-C6 -179°; C3-C5-C6-C7 -179°; C5-C6-C7-O8 2°; C6-C7-S9-C10 -179°,0.64
4,C1-C2-C3-O4 -2°; C2-C3-C5-C6 -179°; C3-C5-C6-C7 180°; C5-C6-C7-O8 8°; C6-C7-S9-C10 -179°,1.03

C=CC(=O)CCC(=O)[SiH3]:

conformer,shape,relative energy (kcal/mol)
1,C1-C2-C3-O4 -178°; C2-C3-C5-C6 175°; C3-C5-C6-C7 62°; C5-C6-C7-O8 58°,0.00
2,C1-C2-C3-O4 -1°; C2-C3-C5-C6 -175°; C3-C5-C6-C7 -62°; C5-C6-C7-O8 -59°,0.29
3,C1-C2-C3-O4 -177°; C2-C3-C5-C6 179°; C3-C5-C6-C7 65°; C5-C6-C7-O8 34°,0.38
4,C1-C2-C3-O4 -180°; C2-C3-C5-C6 179°; C3-C5-C6-C7 180°; C5-C6-C7-O8 0°,1.12
5,C1-C2-C3-O4 0°; C2-C3-C5-C6 -179°; C3-C5-C6-C7 -180°; C5-C6-C7-O8 -1°,1.47